## Electron affinities of radicals, computed (gas phase, 298.15 K, from a machine-learned potential, ±2 kJ/mol)

radical,anion,electron affinity (kJ/mol)
O=[N+]([O-])C[N]S(=O)(=O)c1cccc(S)c1,O=[N+]([O-])C[N-]S(=O)(=O)c1cccc(S)c1,396
O=[N+]([O-])CNS(=O)(=O)c1cccc([S])c1,O=[N+]([O-])CNS(=O)(=O)c1cccc([S-])c1,289
[CH2]C(=O)Cc1cc(B(O)O)on1,[CH2-]C(=O)Cc1cc(B(O)O)on1,226
CC(=O)[CH]c1cc(B(O)O)on1,CC(=O)[CH-]c1cc(B(O)O)on1,251
CC(=O)Cc1cc(B([O])O)on1,CC(=O)Cc1cc(B([O-])O)on1,370